**Reaction enthalpies from bond strengths, calculated (gas phase, 298.15 K, bond dissociation enthalpies in kJ/mol, ±2 kJ/mol)**

CC(C)(C)C=CC=CN + water (O) → methanol (CO) + CC(C)C=CC=CN
Broken: C-C in CC(C)(C)C=CC=CN 279.0, O-H in water (O) 496.4
Formed: C-O in methanol (CO) 384.1, C-H in CC(C)C=CC=CN 320.4
ΔH = 775.4 - 704.5 = 70.9 kJ/mol